**Calculated isomers (gas phase, 298.15 K)**

C18H24N6 (±1.4 kJ/mol):

isomer: relative enthalpy (kJ/mol)
C=C([C@H](C)c1cnn[nH]1)[C@]1(C/N=N/c2ccccc2)CCCNC1: 0
C=C([C@H](C)c1cnn[nH]1)[C@@]1(C/N=N/c2ccccc2)CCCNC1: 21
C=C([C@H](C)c1cnn[nH]1)[C@@]1(C/N=N\c2ccccc2)CCCNC1: 39
C=C([C@H](C)c1cnn[nH]1)[C@]1(C/N=N\c2ccccc2)CCCNC1: 55

C13H5N9O (±1.4 kJ/mol):

N#C/C(=C\c1cnc2c(ccc3cnnnc32)n1)c1nnon1: 0
N#C/C(=C/c1cnc2c(ccc3cnnnc32)n1)c1nnon1: 13

C8H14O3S (±2 kJ/mol):

C[S@](=O)[C@@H]1CC[C@@H](C(=O)O)CC1: 0
COC(=O)CC(=S)OCC(C)C: 33
CC(=O)O[C@H]1CC[C@@H]([S@](C)=O)C1: 35
C[S@](=O)[C@@H]1CC[C@H](CCO)C1=O: 93
CC(C)C(=O)CCC(=O)[S@](C)=O: 93
C=C(C)[C@H](C[S@@](C)=O)OC(C)=O: 104
C=C(C)C[C@H](OC(C)=O)[S@@](C)=O: 106
CSCC(=O)O[C@H](C)C[C@@H]1CO1: 113
COC[C@H]1CCC=C1S(C)(=O)=O: 144
CS(=O)(=O)[C@H](CC=O)CC1CC1: 153
C=C(OC)[C@H]1CC[C@@H]1S(C)(=O)=O: 189
C=C(CO/C=C/COC)[S@](C)=O: 313

C7H8ClF3O (±0.9 kJ/mol):

C=CO[C@H](/C=C/CCl)C(F)(F)F: 0
C=CO[C@H](/C=C\CCl)C(F)(F)F: 3

C7H15NOSi (±0.8 kJ/mol):

C=CC/C(=N\O)[Si](C)(C)C: 0
C=CC/C(=N/O)[Si](C)(C)C: 3

C3H7NO (±0.6 kJ/mol):

CC/C=N/O: 0
CC/C=N\O: 3